Calculated effects of one substituent (isolated molecules, 298.15 K, ±0.5 kcal/mol)

**Bond dissociation enthalpy**

substituent: molecule | product | bond dissociation enthalpy (kcal/mol)
isopropenyl: C=C(C)CC=C=Cc1ccncc1 | C=C(C)[CH]C=C=Cc1ccncc1 + [H] | 80.2
4-chlorophenyl: Clc1ccc(CC=C=Cc2ccncc2)cc1 | Clc1ccc([CH]C=C=Cc2ccncc2)cc1 + [H] | 80.4
formyl: O=CCC=C=Cc1ccncc1 | O=C[CH]C=C=Cc1ccncc1 + [H] | 81.1
mercapto: SCC=C=Cc1ccncc1 | S[CH]C=C=Cc1ccncc1 + [H] | 84.5
cyclopropyl: C(=CCC1CC1)=Cc1ccncc1 | C(=C[CH]C1CC1)=Cc1ccncc1 + [H] | 84.7
methyl: CCC=C=Cc1ccncc1 | C[CH]C=C=Cc1ccncc1 + [H] | 86.0
trimethylsilyl: C[Si](C)(C)CC=C=Cc1ccncc1 | C[Si](C)(C)[CH]C=C=Cc1ccncc1 + [H] | 86.7
H: CC=C=Cc1ccncc1 | [CH2]C=C=Cc1ccncc1 + [H] | 89.4

vinyl: C=CC(C)CCCO | C=C[C](C)CCCO + [H] | 83.2
ethynyl: C#CC(C)CCCO | C#C[C](C)CCCO + [H] | 85.9
amino: CC(N)CCCO | C[C](N)CCCO + [H] | 91.6
methoxycarbonyl: COC(=O)C(C)CCCO | COC(=O)[C](C)CCCO + [H] | 92.7
methylsulfonyl: CC(CCCO)S(C)(=O)=O | C[C](CCCO)S(C)(=O)=O + [H] | 94.3
methoxy: COC(C)CCCO | CO[C](C)CCCO + [H] | 94.7
hydroxymethyl: CC(CO)CCCO | C[C](CO)CCCO + [H] | 95.4
phosphonooxy: CC(CCCO)OP(=O)(O)O | C[C](CCCO)OP(=O)(O)O + [H] | 96.7

**Deprotonation enthalpy**

substituent: molecule | product | deprotonation enthalpy (kcal/mol)
nitro: CC(C)COC(=O)NC[N+](=O)[O-] | CC(C)COC(=O)[N-]C[N+](=O)[O-] | 343.9
carbamoyl: CC(C)COC(=O)NCC(N)=O | CC(C)COC(=O)[N-]CC(N)=O | 348.2
mercapto: CC(C)COC(=O)NCS | CC(C)COC(=O)[N-]CS | 351.2
acetamido: CC(=O)NCNC(=O)OCC(C)C | CC(=O)NC[N-]C(=O)OCC(C)C | 353.7
methoxycarbonyl: COC(=O)CNC(=O)OCC(C)C | COC(=O)C[N-]C(=O)OCC(C)C | 355.5
amino: CC(C)COC(=O)NCN | CC(C)COC(=O)[N-]CN | 356.7
benzyl: CC(C)COC(=O)NCCc1ccccc1 | CC(C)COC(=O)[N-]CCc1ccccc1 | 356.8
ethyl: CCCNC(=O)OCC(C)C | CCC[N-]C(=O)OCC(C)C | 359.4